## Reaction enthalpies from bond strengths, calculated (gas phase, 298.15 K, bond dissociation enthalpies in kcal/mol, ±0.5 kcal/mol)

O=Cc1ncc[nH]1 + hydrogen chloride (Cl) → Clc1ncc[nH]1 + formaldehyde (C=O)
Broken: C-C in O=Cc1ncc[nH]1 105.9, Cl-H in hydrogen chloride (Cl) 103.0
Formed: C-Cl in Clc1ncc[nH]1 99.0, C-H in formaldehyde (C=O) 88.1
ΔH = 208.9 - 187.1 = 21.8 kcal/mol